Calculated geometry (isolated molecules, Å, at the energy minimum):

34
C11H14FN5O3
H -2.6125 -0.3365 0.7405
H 1.1244 -3.8931 0.7501
H -1.1587 -1.9932 1.4092
O 0.0504 5.0477 0.3263
N 1.0818 5.3027 -0.2956
O 1.5912 6.4082 -0.3889
C -0.7423 0.0351 -0.2339
C -0.7878 -4.3980 1.7530
H 2.1327 1.2501 -1.8679
C 2.8958 4.2022 -1.7266
H -2.4559 1.2805 0.0477
N 3.1799 3.0055 -2.1740
C -0.4598 -2.4020 0.6748
H 0.8910 -3.0681 2.3031
H -0.7323 -3.7987 -0.9641
H 0.1398 -1.5769 -1.3179
C -0.5912 -1.4256 -0.5233
C 1.2788 2.8992 -0.9496
C -1.2981 -3.2795 -0.1789
N -1.9056 -4.1794 0.7509
H 0.1145 2.3768 0.7427
H -0.4601 -5.4357 1.7380
O -1.8600 -2.0895 -0.8358
N 0.1853 0.7953 -0.6693
F 3.6686 5.2192 -2.0125
C -1.9247 0.4860 0.5719
H -0.8129 2.6652 -0.7084
H -1.1647 -4.1753 2.7493
C 0.1076 2.2081 -0.3369
N 2.1762 2.2380 -1.6827
H -2.1634 -5.0584 0.3261
C 0.3936 -3.4174 1.4024
C 1.7175 4.2146 -0.9503
H -1.5989 0.8928 1.5308
SMILES: C/C(=N\Cc1[nH]nc(F)c1[N+](=O)[O-])[C@@H]1O[C@@H]2NCC[C@H]21

32
C13H17NO
H -4.6547 2.0548 0.5300
H 5.0087 -1.6939 0.3072
H 1.2913 0.6105 0.2353
C -2.5993 -0.6083 0.8947
C -1.3553 0.0025 0.7083
C -0.1404 -0.8162 0.7994
C -3.7779 0.1238 0.8221
H 2.9944 -0.8682 1.4066
C 3.0827 -1.4319 -0.6614
H 3.3290 -0.4254 -1.0152
C 4.3816 -2.1926 -0.4319
C -3.7366 1.4844 0.5503
H 4.1717 -3.2007 -0.0686
C 2.2340 -2.1212 -1.7212
H -0.3950 1.9049 0.3220
H -0.2981 -1.8483 1.0981
H -3.3730 5.1448 -0.6999
C -2.3727 3.5744 0.0745
H 4.9523 -2.2842 -1.3559
O -1.3358 4.1799 0.2690
H 1.3095 -1.5778 -1.9109
N -3.4958 4.1966 -0.3923
C -2.5029 2.1106 0.3587
C -1.3279 1.3750 0.4486
H 2.7803 -2.2073 -2.6605
H 2.0225 -2.2803 1.0132
C 1.1099 -0.4129 0.5492
H 1.9687 -3.1292 -1.3945
H -2.6378 -1.6689 1.1067
H -4.2220 3.6595 -0.8267
C 2.3156 -1.2882 0.6582
H -4.7271 -0.3661 0.9868
SMILES: CC(C)C/C=C/c1cccc(C(N)=O)c1

32
C13H17NO
C 0.5747 -1.8571 -0.6404
H -0.7804 -0.7133 -1.8474
H -0.0425 -3.5148 -2.7919
C 2.2178 0.0845 -0.6031
H -1.9097 3.7500 2.3942
C 2.3730 1.6739 1.2892
H 0.8354 -2.9138 -0.5250
C 0.4253 2.5390 2.4116
O -2.5614 0.9775 1.0937
H 3.4498 1.6201 1.1936
C -0.5889 -1.7704 -1.6396
H 0.2371 -1.5064 0.3353
C -0.3873 1.8285 1.5301
H -0.0046 3.1277 3.2102
H 2.4228 -1.5810 -1.8094
C 1.8077 2.4619 2.2820
H -2.1414 -1.8311 -0.1277
H 0.6399 -2.0119 -3.4211
C -1.8445 -2.3737 -1.0252
H -3.4356 2.9912 2.1949
H -0.4756 0.5153 -0.1322
H -2.6765 -2.3441 -1.7291
C 0.1873 1.0323 0.5438
H 3.1614 0.4635 -0.9800
C -1.8815 1.8562 1.5914
H -1.0675 -2.3744 -3.6626
C 1.5726 0.9272 0.4157
C 1.7975 -1.1039 -1.0631
H -1.6707 -3.4178 -0.7555
C -0.2412 -2.4536 -2.9564
H 2.4441 3.0107 2.9618
N -2.4369 2.9079 2.2621
SMILES: CC(C)C/C=C\c1cccc(C(N)=O)c1

20
C9H8N2O
C -0.1135 1.0167 0.4157
C 0.0787 -0.2434 -0.1455
H -0.9917 2.0468 2.0812
C -0.4507 -1.3508 0.5264
O 1.3450 1.6233 -1.9773
H 0.8363 -1.4530 -1.6095
H -3.1643 0.1806 5.3963
C -0.8175 1.0919 1.6081
C 1.9656 -0.1855 -3.4164
C 1.3478 0.4271 -2.1832
C -1.3053 -0.0694 2.2053
C -2.0298 0.0037 3.4406
H 1.1958 -0.3034 -4.1785
C -2.6329 0.1053 4.4805
N 0.7690 -0.4875 -1.3381
H -0.3165 -2.3443 0.1094
H 0.2752 1.8956 -0.0688
H 2.7239 0.4921 -3.7934
N -1.1228 -1.2853 1.6655
H 2.4078 -1.1602 -3.2183
SMILES: C#Cc1ccc(NC(C)=O)cn1

28
C10H14N2O2
H 1.1182 -2.1419 0.9602
H -0.3838 1.3284 0.9965
C 0.9764 -0.5770 -1.2976
H -2.6887 -0.3853 -2.4768
H -0.6077 1.2640 3.9138
C 2.0038 0.1884 1.8054
C -0.4861 0.7626 1.9220
H 1.4833 0.2016 -3.2275
H -1.8074 0.1725 -4.6602
H -0.5950 -2.0167 1.3458
H 2.0068 -0.6348 -0.9755
C -1.6575 -0.4338 -2.1505
N -0.3167 1.6949 3.0457
C -0.0363 -0.9791 -0.4232
C 0.5746 -0.3376 1.9707
C 0.2680 -1.4623 0.9723
H -0.8831 2.5217 2.9171
O 2.8681 -0.4336 1.2446
H -1.4741 0.2957 1.9049
C -0.6405 -0.0269 -3.0131
C -1.3517 -0.9025 -0.8785
N -0.9393 0.5035 -4.2726
H -0.1910 0.4132 -4.9396
H 1.4259 1.7147 2.7722
O 2.2578 1.3731 2.3660
C 0.6807 -0.1062 -2.5692
H 0.5536 -0.7723 2.9781
H -2.1585 -1.2242 -0.2309
SMILES: NC[C@@H](Cc1ccc(N)cc1)C(=O)O

39
C15H15N7OS
H -5.1636 2.1602 -1.2370
C 3.9506 -0.7040 -0.3032
H -4.5996 2.2840 2.4974
H 3.8340 -1.1276 -2.4071
S -4.1883 -1.0501 -1.0651
N 6.0044 -0.0946 2.5996
H -6.0660 1.3252 2.1689
C 6.2672 -0.5513 0.5044
H -4.0991 -0.8013 1.3068
H 1.9710 -1.2469 -1.8199
C 0.2283 -0.9282 -0.8614
C 4.8884 -0.4907 0.7197
H -5.7418 -0.6596 0.6280
C -0.5240 -0.5345 0.2425
H -5.1082 3.7488 0.5556
C -5.7754 2.8898 0.6622
C -5.2585 1.9032 1.7236
H 7.8483 -0.8694 -0.9347
H 3.9370 -0.0635 2.5613
N -0.3489 -1.3439 -1.9935
C -2.4400 -0.9700 -0.9201
C 4.4835 -0.9694 -1.5564
N 6.9065 -0.3000 1.6982
C -4.6124 1.1531 0.5415
N -5.5605 1.8410 -0.3636
C -1.6694 -1.3646 -2.0245
C 5.8725 -1.0295 -1.7849
O 2.1718 -0.2784 1.1787
C 6.7827 -0.8250 -0.7657
H -6.8033 3.2365 0.7426
N 4.7823 -0.2057 2.0357
H 6.2233 -1.2384 -2.7847
C 2.5124 -0.6158 0.0514
C -4.7021 -0.3524 0.5196
H -0.0528 -0.2030 1.1521
N -1.8606 -0.5586 0.2011
H -3.5740 1.4664 0.4002
H -2.1399 -1.7005 -2.9395
N 1.6245 -0.9311 -0.9299
SMILES: O=C(Nc1cnc(SC[C@@H]2CCN2)cn1)c1cccc2nn[nH]c12